Reaction energies, calculated (gas phase, 298.15 K, from a machine-learned potential, ±3 kJ/mol):

reaction: ΔH (kJ/mol) | Gibbs energy of reaction (kJ/mol)
Cc1ccc(C2CC=CCC2)cc1 + O[N+](=O)[O-] (nitric acid) → Cc1ccc(C2CC=CCC2)c([N+](=O)[O-])c1 + O (water): -118.3 | -111.4
Cc1ccc(C2CC=CCC2)cc1 + Br (hydrogen bromide) → Cc1ccc(C2CCCC(Br)C2)cc1: -76.8 | -29.8
Cc1ccc(C2CC=CCC2)cc1 + ClCl (chlorine) → Cc1ccc(C2(Cl)CC=CCC2)cc1 + Cl (hydrogen chloride): -131.5 | -126.2
Cc1ccc(C2CC=CCC2)cc1 + O (water) → Cc1ccc(C2CCCC(O)C2)cc1: -44.0 | 4.3
Cc1ccc(C2CC=CCC2)cc1 + O[N+](=O)[O-] (nitric acid) → Cc1ccc(C2CC=CCC2)cc1[N+](=O)[O-] + O (water): -123.1 | -113.5
Cc1ccc(C2CC=CCC2)cc1 + [H][H] (hydrogen) → Cc1ccc(C2CCCCC2)cc1 ((4-methylphenyl)cyclohexane): -117.8 | -79.8
Cc1ccc(C2CC=CCC2)cc1 + Cl (hydrogen chloride) → Cc1ccc(C2CCCC(Cl)C2)cc1: -68.6 | -22.1
Cc1ccc(C2CC=CCC2)cc1 + O (water) → Cc1ccc(C2CCC(O)CC2)cc1: -44.0 | 4.2
COc1ccc(C2=CCCC2)cc1 + Cl (hydrogen chloride) → COc1ccc(C2CCCC2Cl)cc1: -40.7 | 4.5
COc1ccc(C2=CCCC2)cc1 + [H][H] (hydrogen) → COc1ccc(C2CCCC2)cc1 ((4-methoxyphenyl)cyclopentane): -92.1 | -55.5
COc1ccc(C2=CCCC2)cc1 + ClCl (chlorine) → COc1ccc(C2=CCC(Cl)C2)cc1 + Cl (hydrogen chloride): -129.6 | -125.8
COc1ccc(C2=CCCC2)cc1 + O (water) → COc1ccc(C2(O)CCCC2)cc1: -24.3 | 23.4
COc1ccc(C2=CCCC2)cc1 + ClCl (chlorine) → COc1ccc(C2=CC(Cl)CC2)cc1 + Cl (hydrogen chloride): -133.5 | -130.5
COc1ccc(C2=CCCC2)cc1 + ClCl (chlorine) → COc1ccc(C2=CCCC2)cc1Cl + Cl (hydrogen chloride): -116.5 | -113.9
COc1ccc(C2=CCCC2)cc1 + Br (hydrogen bromide) → COc1ccc(C2(Br)CCCC2)cc1: -53.8 | -6.5
COc1ccc(C2=CCCC2)cc1 + O (water) → COc1ccc(C2CCCC2O)cc1: -22.3 | 25.2